Isomers of C10H17NSi, calculated (gas phase, 298.15 K, from a machine-learned potential, ±0.2 kcal/mol)

| isomer | ΔH relative to the lowest isomer listed (kcal/mol) |
| --- | --- |
| C[Si](C)(C)/C(=C/CC#N)C1CC1 | 0.0 |
| C[Si](C)(C)/C(=C\CC#N)C1CC1 | 0.9 |